## Enthalpies of isomers (calculated, isolated molecules, 298.15 K)

### C9H11N3O (±2 kJ/mol)

isomer,ΔH relative to the lowest isomer listed (kJ/mol)
CN(C)c1nc2ccc(O)cc2[nH]1,0
O=C(CC1CC1)Nc1ccncn1,47
COc1ncc(C(C)C)c(C#N)n1,56
COc1ccccc1/N=N/[C@H]1CN1,299

### C7H7F2NO (±0.9 kJ/mol)

isomer,ΔH relative to the lowest isomer listed (kJ/mol)
FC(F)C/N=C/c1ccco1,0
FC(F)C/N=C\c1ccco1,10

### C17H23FN4 (±1.3 kJ/mol)

isomer,ΔH relative to the lowest isomer listed (kJ/mol)
Cc1c(N)nc(C#CN)c(C[C@H]2NCC[C@H]3CCC[C@@H]32)c1F,0
Cc1c(N)nc(C#CN)c(C[C@H]2NCC[C@@H]3CCC[C@@H]32)c1F,0
Cc1c(N)nc(C#CN)c(C[C@H]2NCC[C@H]3CCC[C@H]32)c1F,5
Cc1c(N)nc(C#CN)c(C[C@H]2NCC[C@@H]3CCC[C@H]32)c1F,14

### C6H7N3O2 (±2 kJ/mol)

isomer,ΔH relative to the lowest isomer listed (kJ/mol)
NC(=O)c1ccnc(CO)n1,0
CC(=O)c1n[nH]cc1C(N)=O,15
COC(=O)c1nccc(N)n1,27